Calculated proton affinities (gas phase, 298.15 K, from a machine-learned potential, ±0.02 eV):

**CC(C)(C)COC(=O)C(O)C=O**

ion formed: atom | proton affinity (eV)
CC(C)(C)COC(=[OH+])C(O)C=O: O | 8.727
CC(C)(C)COC(=O)C([OH2+])C=O: O | 8.393
CC(C)(C)C[OH+]C(=O)C(O)C=O: O | 8.138

**CC(C)(C)COC(=O)C(O)Cl**

CC(C)(C)COC(=[OH+])C(O)Cl: O | 8.505
CC(C)(C)C[OH+]C(=O)C(O)Cl: O | 7.750